**Geometry, calculated (gas phase, Å, at the energy minimum)**

**CO/C(C[N+](=O)[O-])=N/CCC#N, C6H9N3O3**

21
C6H9N3O3
C 0.4934 0.5800 1.4422
C 1.4958 -0.6798 -2.0034
C 2.0671 0.6027 -1.5948
H -2.4517 1.1427 -1.2582
C -2.7344 0.8600 -0.2476
N -0.4927 -0.4697 -0.6140
C -0.5441 0.3059 0.3836
H 0.8568 -0.5196 -2.8702
H 1.4945 0.3178 1.1188
N 2.4899 1.6017 -1.1940
O 0.1740 0.3099 3.7336
H 0.3314 -2.2669 -1.1747
O -1.6332 1.0437 0.6442
O 0.0662 -1.4530 2.4704
H 2.3042 -1.3508 -2.2900
H -3.0510 -0.1800 -0.2458
N 0.2116 -0.2537 2.6557
H 1.3070 -1.4298 0.0192
C 0.6759 -1.2835 -0.8598
H -3.5178 1.5062 0.1301
H 0.4570 1.6162 1.7544

Rotational constants (GHz): 1.133, 0.678, 0.559

**CO/C(C[N+](=O)[O-])=N\CCC#N, C6H9N3O3**

21
C6H9N3O3
O 2.6986 -1.5892 2.4022
C 1.0735 -1.3463 0.7664
H -0.2135 1.5630 -1.6672
C 0.0549 1.0269 1.8964
N -2.8513 0.1219 0.2898
H -2.3885 0.9924 -2.7156
N 2.4042 -1.0077 1.3702
C -1.8599 0.2408 -2.1311
C 0.5305 -0.2323 -0.0774
H 0.4252 -1.6158 1.5945
H 0.0268 0.5338 -3.0887
H 0.9084 0.6707 2.4715
H -0.1037 2.0759 2.1169
H -2.0095 -0.7286 -2.6046
O 0.2997 0.9673 0.4898
N 0.3060 -0.4716 -1.3027
H 1.2413 -2.2080 0.1289
O 3.1041 -0.2048 0.7793
C -2.4411 0.1830 -0.7896
C -0.3619 0.5636 -2.0734
H -0.8441 0.4649 2.1443

Rotational constants (GHz): 1.838, 0.567, 0.509

**N#Cc1cc2csnc2cc1C(=O)N(CCN)c1nnsn1, C12H9N7OS2**

31
C12H9N7OS2
C 3.8129 -2.2104 2.2177
N -0.2497 2.1669 1.6033
C 2.1055 -2.5879 0.7122
H 2.4223 0.2782 2.6087
H -2.3168 1.2857 -2.6670
H -4.1513 1.9121 -1.1948
C -0.0530 1.3164 -1.5470
N -1.0785 0.4492 -1.2238
O -1.8147 -1.5730 -0.5188
N -0.2991 2.5647 -1.8975
C 2.0326 -0.4200 1.8820
S 1.1401 3.2215 -2.2174
C -2.4256 0.7994 -1.6990
C 0.3507 -1.0283 0.2037
N 1.2581 0.9057 -1.5628
C 2.6664 -1.6664 1.6525
C 0.9050 -0.1126 1.1668
S 4.0530 -3.7322 1.5462
H 4.4711 -1.7814 2.9550
H -2.6632 2.6621 -0.6473
H -2.9548 -0.1404 -1.8296
N 2.7603 -3.7458 0.5620
C -0.9220 -0.7507 -0.5400
C 0.9215 -2.2509 0.0043
H -3.6478 0.2059 0.5824
N 2.0426 1.8761 -1.9037
H 0.4873 -2.9545 -0.6904
C -3.1820 1.7091 -0.7338
N -3.3888 1.1827 0.6032
H -2.5491 1.2726 1.1577
C 0.2669 1.1465 1.4150

Rotational constants (GHz): 0.444, 0.165, 0.144

**CC(C)c1ccc(N(C)C)cc1, C11H17N**

29
C11H17N
C -2.9306 2.2805 0.5408
C -1.0569 -0.4676 -1.1071
H -4.4131 1.4686 -1.3337
H 3.5986 -2.7073 1.3553
C 2.6294 -2.2080 1.3354
H 1.8490 -2.9619 1.4296
H -1.7116 -0.7492 -1.9168
H 2.5294 -2.0924 -0.7952
C -1.4647 0.4786 -0.1561
C -0.5453 0.8139 0.8519
H 0.4747 -1.7907 -1.7807
H -2.7898 2.1182 1.6074
H 4.5604 -0.8659 -0.0822
N -2.7364 1.0486 -0.1952
C 1.1030 -0.7467 -0.0213
H 3.4899 0.1885 -1.0168
H -3.9534 2.6163 0.3935
H -3.6659 -0.0759 -1.6999
H -2.9150 1.4190 -2.2835
C 0.7008 0.2074 0.9130
H 1.3730 0.4964 1.7115
H -0.7977 1.5491 1.5999
C -3.4588 0.9620 -1.4471
C 2.4625 -1.4009 0.0490
C 3.5864 -0.3755 -0.0900
H -2.2494 3.0789 0.2204
H 3.5631 0.3342 0.7381
C 0.1969 -1.0631 -1.0278
H 2.5714 -1.5553 2.2074

Rotational constants (GHz): 2.438, 0.451, 0.417

**[SiH3][SiH2]OCCl, CH7ClOSi2**

12
CH7ClOSi2
H -0.8219 1.0465 1.5484
C 1.7029 -0.5560 1.0344
O 0.4368 -1.0738 0.9140
H -2.0334 -0.9831 1.0516
H -2.5662 0.9051 -1.7840
H -0.3109 1.7244 -1.8820
H -0.7956 -0.5630 -2.4801
H 1.7608 0.2379 1.7771
Si -0.9051 -0.1273 0.6473
Cl 2.2770 0.1968 -0.5054
Si -1.1450 0.5485 -1.5735
H 2.4006 -1.3559 1.2522

Rotational constants (GHz): 3.123, 1.635, 1.138

**CC(=O)/C=C\[C@H](O)CO, C6H10O3**

19
C6H10O3
C 1.1885 -1.4269 0.0030
O -0.1879 1.1391 -1.6236
C 1.8988 -2.6211 0.5774
H -0.8853 3.1543 -0.8073
C -0.1227 0.5681 0.7296
H -0.3109 1.3063 1.5003
H -2.6765 1.4582 0.5174
H 2.0969 -3.3473 -0.2038
O -1.5207 2.9955 -0.1028
H -1.4071 -0.2858 -0.7509
C 0.8137 -0.3635 0.9603
O 0.9466 -1.3495 -1.1918
H 1.3239 -0.3758 1.9154
C -0.9593 0.6869 -0.5215
H 2.8360 -2.3022 1.0346
C -2.0594 1.7115 -0.3437
H 0.4191 0.4131 -1.8199
H -2.6875 1.7094 -1.2378
H 1.2939 -3.0703 1.3651

Rotational constants (GHz): 4.172, 0.834, 0.750